Electron affinities of radicals, computed (isolated molecules, 298.15 K, ±2 kJ/mol)

{"radical": "C=CC([CH]C(C)=O)OC=C[Si](C)(C)C", "anion": "C=CC([CH-]C(C)=O)OC=C[Si](C)(C)C", "electron_affinity_kj_per_mol": 236.6}
{"radical": "[CH2]C(=O)CC(C=C)OC=C[Si](C)(C)C", "anion": "C=CC(CC([CH2-])=O)OC=C[Si](C)(C)C", "electron_affinity_kj_per_mol": 227.0}
{"radical": "C=CC(CC[O])OC=CCC", "anion": "C=CC(CC[O-])OC=CCC", "electron_affinity_kj_per_mol": 209.3}
{"radical": "C=CC(CC[O])OC=CCC(C)=O", "anion": "C=CC(CC[O-])OC=CCC(C)=O", "electron_affinity_kj_per_mol": 245.0}
{"radical": "C=CC(CCO)OC=C[CH]C(C)=O", "anion": "C=CC(CCO)OC=C[CH-]C(C)=O", "electron_affinity_kj_per_mol": 203.6}
{"radical": "[CH2]C(=O)CC=COC(C=C)CCO", "anion": "C=CC(CCO)OC=CCC([CH2-])=O", "electron_affinity_kj_per_mol": 242.4}